Bonds broken and formed (calculated, gas phase, 298.15 K, bond dissociation enthalpies in kJ/mol, machine-learned potential, ±3 kJ/mol)

O=C(COc1ccccc1)SCC1CO1 + ammonia, N -> aminooxirane, NC1CO1 + CSC(=O)COc1ccccc1; broken C-C in O=C(COc1ccccc1)SCC1CO1 379.5, N-H in ammonia, N 448.6; formed C-N in aminooxirane, NC1CO1 407.9, C-H in CSC(=O)COc1ccccc1 400.5; ΔH 828.1 - 808.4 = 19.7 kJ/mol

COC(=O)OCC#N + chlorine, ClCl -> hydrogen chloride, Cl + N#CCOC(=O)OCCl; broken H-C in COC(=O)OCC#N 420.8, Cl-Cl in chlorine, ClCl 242.0; formed H-Cl in hydrogen chloride, Cl 431.1, C-Cl in N#CCOC(=O)OCCl 346.5; ΔH 662.8 - 777.6 = -114.8 kJ/mol

CC(=O)c1cocc1Cc1ccccc1 + hydrogen chloride, Cl -> chlorobenzene, Clc1ccccc1 + CC(=O)c1cocc1C; broken C-C in CC(=O)c1cocc1Cc1ccccc1 387.1, Cl-H in hydrogen chloride, Cl 431.1; formed C-Cl in chlorobenzene, Clc1ccccc1 405.4, C-H in CC(=O)c1cocc1C 381.8; ΔH 818.2 - 787.2 = 31.0 kJ/mol